Calculated electron affinities of radicals (gas phase, 298.15 K, from a machine-learned potential, ±0.02 eV):

radical: anion | electron affinity (eV)
N#C[CH]C=CC(O)CCl: N#C[CH-]C=CC(O)CCl | 2.082
N#CCC=CC([O])CCl: N#CCC=CC([O-])CCl | 2.944